Vibrations of C#CC[C@@H]1N[C@H]1CO, C6H9NO (computed, gas phase, harmonic):

Frequencies (harmonic, cm-1): 80, 85, 114, 190, 257, 330, 355, 378, 436, 538, 639, 646, 667, 765, 868, 890, 951, 972, 1006, 1046, 1071, 1105, 1146, 1173, 1211, 1258, 1278, 1293, 1338, 1363, 1394, 1430, 1480, 1500, 1507, 2176, 3019, 3045, 3084, 3105, 3149, 3162, 3461, 3488, 3810
Zero-point energy: 372 kJ/mol
Entropy at 298.15 K (vibrations below 60 cm^-1 counted as 60): 379.8 J/(mol K)
Rotational constants (GHz): 4.427, 1.112, 1.004